**Heats of reaction, calculated (isolated molecules, 298.15 K, ±0.6 kcal/mol)**

reaction                                                                         reaction enthalpy (kcal/mol)  ΔG (kcal/mol)
Nc1cnccc1Br + hydrogen chloride, Cl ⇌ Nc1cnccc1Cl + hydrogen bromide, Br         1.1                           1.1
Nc1cnccc1Br + nitric acid, O[N+](=O)[O-] ⇌ Nc1cnc([N+](=O)[O-])cc1Br + water, O  -29.1                         -27.8
O=C(O)OCBr + hydrogen chloride, Cl ⇌ O=C(O)OCCl + hydrogen bromide, Br           1.3                           1.3
O=C(O)OCBr + water, O ⇌ O=C(O)O + OCBr                                           0.0                           -0.9
Oc1ccncc1F + chlorine, ClCl ⇌ Oc1c(F)cncc1Cl + hydrogen chloride, Cl             -26.8                         -26.3
Oc1ccncc1F + nitric acid, O[N+](=O)[O-] ⇌ O=[N+]([O-])c1nccc(O)c1F + water, O    -22.7                         -21.6
O=C(O)CC(O)CBr + chlorine, ClCl ⇌ O=C(O)CC(O)(Cl)CBr + hydrogen chloride, Cl     -33.4                         -32.5
O=C(O)CC(O)CBr + chlorine, ClCl ⇌ O=C(O)C(Cl)C(O)CBr + hydrogen chloride, Cl     -24.2                         -23.6
CCCC#CCN + methane, C ⇌ ethane, CC + CCC#CCN                                     3.0                           2.1
CCCC#CCN + hydrogen, [H][H] ⇌ CCCC=CCN                                           -39.1                         -29.8
C#CC(O)CCOC + chlorine, ClCl ⇌ C#CC(O)C(Cl)COC + hydrogen chloride, Cl           -28.9                         -28.3
C#CC(O)CCOC + methane, C ⇌ acetylene, C#C + COCCC(C)O                            3.7                           3.6